## Bond lengths and angles, calculated (gas phase, atoms numbered as in the SMILES, hydrogens last)

### CO/C=C/C=N\OC(C)=O

bond: length (Å)
- C1-O2: 1.422
- O2-C3: 1.336
- C3=C4: 1.345
- C4-C5: 1.443
- C5=N6: 1.284
- N6-O7: 1.417
- O7-C8: 1.369
- C8-C9: 1.498
- C8=O10: 1.198
- C1-H11: 1.084
- C1-H12: 1.090
- C1-H13: 1.090
- C3-H14: 1.082
- C4-H15: 1.077
- C5-H16: 1.084
- C9-H17: 1.084
- C9-H18: 1.087
- C9-H19: 1.087

angle: value (degrees)
- C1-O2-C3: 116.0
- O2-C3-C4: 127.5
- C3-C4-C5: 118.5
- C4-C5-N6: 128.1
- C5-N6-O7: 109.5
- N6-O7-C8: 113.7
- O7-C8-C9: 117.9
- O7-C8-O10: 116.8
- C9-C8-O10: 125.3

### CS(=O)(=O)C/C=C/C(=O)CC(=O)O

bond: length (Å)
- C1-S2: 1.763
- S2=O3: 1.435
- S2=O4: 1.432
- S2-C5: 1.791
- C5-C6: 1.488
- C6=C7: 1.336
- C7-C8: 1.476
- C8=O9: 1.214
- C8-C10: 1.517
- C10-C11: 1.508
- C11=O12: 1.203
- C11-O13: 1.342
- C1-H14: 1.088
- C1-H15: 1.087
- C1-H16: 1.088
- C5-H17: 1.088
- C5-H18: 1.092
- C6-H19: 1.083
- C7-H20: 1.083
- C10-H21: 1.088
- C10-H22: 1.091
- O13-H23: 0.966

angle: value (degrees)
- C1-S2-O3: 108.1
- C1-S2-O4: 108.9
- C1-S2-C5: 104.0
- O3-S2-O4: 120.3
- O3-S2-C5: 106.9
- O4-S2-C5: 107.4
- S2-C5-C6: 110.6
- C5-C6-C7: 123.7
- C6-C7-C8: 123.9
- C7-C8-O9: 120.6
- C7-C8-C10: 119.3
- O9-C8-C10: 120.1
- C8-C10-C11: 112.3
- C10-C11-O12: 125.9

### CS(=O)(=O)C/C=C\C(=O)CC(=O)O

bond: length (Å)
- C1-S2: 1.763
- S2=O3: 1.435
- S2=O4: 1.433
- S2-C5: 1.791
- C5-C6: 1.490
- C6=C7: 1.341
- C7-C8: 1.480
- C8=O9: 1.215
- C8-C10: 1.517
- C10-C11: 1.507
- C11=O12: 1.203
- C11-O13: 1.342
- C1-H14: 1.088
- C1-H15: 1.086
- C1-H16: 1.087
- C5-H17: 1.084
- C5-H18: 1.090
- C6-H19: 1.082
- C7-H20: 1.083
- C10-H21: 1.091
- C10-H22: 1.088
- O13-H23: 0.966

angle: value (degrees)
- C1-S2-O3: 108.6
- C1-S2-O4: 108.5
- C1-S2-C5: 103.9
- O3-S2-O4: 120.0
- O3-S2-C5: 107.6
- O4-S2-C5: 107.1
- S2-C5-C6: 111.0
- C5-C6-C7: 126.8
- C6-C7-C8: 126.1
- C7-C8-O9: 124.4
- C7-C8-C10: 115.6
- O9-C8-C10: 120.0
- C8-C10-C11: 110.0
- C10-C11-O12: 125.0

### N#Cc1ccc(CC(=O)OCS)cc1

bond: length (Å)
- N1#C2: 1.158
- C2-C3: 1.434
- C3:C4: 1.395
- C4:C5: 1.387
- C5:C6: 1.394
- C6-C7: 1.509
- C7-C8: 1.509
- C8=O9: 1.204
- C8-O10: 1.345
- O10-C11: 1.432
- C11-S12: 1.796
- C6:C13: 1.395
- C13:C14: 1.386
- C14:C3: 1.396
- C4-H15: 1.080
- C5-H16: 1.081
- C7-H17: 1.087
- C7-H18: 1.087
- C11-H19: 1.085
- C11-H20: 1.084
- S12-H21: 1.337
- C13-H22: 1.082
- C14-H23: 1.080

angle: value (degrees)
- N1-C2-C3: 180.0
- C2-C3-C4: 119.9
- C2-C3-C14: 119.9
- C4-C3-C14: 120.2
- C3-C4-C5: 119.6
- C4-C5-C6: 120.6
- C5-C6-C7: 120.5
- C5-C6-C13: 119.4
- C7-C6-C13: 120.0
- C6-C7-C8: 108.5
- C7-C8-O9: 124.9
- C7-C8-O10: 111.1
- O9-C8-O10: 123.9
- C8-O10-C11: 114.7